## Geometry and vibrations (calculated, gas phase, Å, at the energy minimum)

### CC(=O)[C@H]1NCC[C@H]1[N+](=O)[O-], C6H10N2O3

21
C6H10N2O3
C -1.767 -0.093 0.286
H -0.409 -1.694 0.335
H -3.607 0.366 -0.667
C 0.659 -0.039 1.115
C 1.645 -0.792 -0.983
C -2.582 0.151 -0.948
H 0.609 -0.474 2.105
H -2.526 -0.706 -1.616
H 2.674 -0.859 0.970
N 0.407 1.425 1.325
O -2.189 0.082 1.407
C 2.014 -0.207 0.402
O 0.007 2.071 0.361
H 1.759 -1.876 -0.970
H -2.164 1.004 -1.485
H 2.259 -0.396 -1.787
N 0.233 -0.482 -1.213
O 0.661 1.887 2.419
C -0.352 -0.621 0.114
H 0.164 0.496 -1.473
H 2.506 0.758 0.302

Vibrational wavenumbers, cm⁻¹: 45, 53, 89, 136, 154, 182, 244, 270, 337, 391, 435, 504, 585, 607, 670, 729, 772, 834, 857, 890, 933, 934, 970, 1008, 1027, 1032, 1056, 1117, 1173, 1217, 1228, 1240, 1287, 1311, 1318, 1347, 1361, 1367, 1401, 1412, 1466, 1476, 1492, 1497, 1514, 1613, 1773, 3012, 3050, 3058, 3080, 3123, 3126, 3139, 3171, 3171, 3500
Zero-point energy: 106.9 kcal/mol
Entropy at 298.15 K (vibrations below 60 cm^-1 counted as 60): 426.0 J/(mol K)
Rotational constants (GHz): 1.402, 1.207, 0.809

### CC(=O)[C@H]1NCC[C@@H]2C[C@H](O)C[C@H]([N+](=O)[O-])[C@H]21, C11H18N2O4

35
C11H18N2O4
H -0.235 -1.336 -0.946
H 0.937 -0.737 2.800
N 1.996 1.257 1.294
O 0.852 -3.286 2.476
H 0.041 3.252 -2.572
O 1.762 1.628 2.433
C 1.363 -0.023 0.820
H 1.674 3.178 -1.906
C 1.440 -1.086 1.899
H -2.132 2.085 -0.245
H -1.227 -1.751 1.915
H -0.596 0.602 1.355
C -0.766 -0.991 -0.054
H -2.772 -0.394 0.446
C 0.633 1.343 -1.818
C -0.222 1.460 -0.552
H 1.349 2.449 -3.494
H -2.680 -1.573 -0.859
C 0.939 2.640 -2.508
C -0.683 -2.069 1.021
H 0.431 -4.102 2.199
H -3.281 0.706 -1.720
H -1.157 -2.986 0.659
C -0.083 0.291 0.436
H 1.296 -2.732 0.534
C -2.205 -0.679 -0.447
H 2.477 -1.302 2.154
C -2.253 0.454 -1.464
N -1.598 1.678 -1.002
H 0.089 2.382 -0.055
O 2.660 1.883 0.477
H -1.759 0.136 -2.384
O 1.016 0.272 -2.239
C 0.758 -2.352 1.411
H 1.933 -0.296 -0.064

Vibrational wavenumbers, cm⁻¹: 43, 52, 65, 103, 124, 132, 145, 162, 173, 234, 238, 264, 271, 302, 329, 347, 377, 388, 402, 436, 476, 506, 525, 569, 590, 613, 720, 728, 746, 771, 792, 872, 880, 890, 920, 930, 955, 984, 1009, 1012, 1027, 1061, 1076, 1083, 1104, 1127, 1135, 1150, 1157, 1169, 1177, 1213, 1220, 1238, 1265, 1278, 1300, 1303, 1312, 1326, 1349, 1364, 1371, 1381, 1387, 1392, 1397, 1403, 1410, 1410, 1417, 1446, 1475, 1483, 1486, 1491, 1499, 1504, 1510, 1604, 1769, 2987, 2992, 3007, 3016, 3043, 3044, 3048, 3050, 3064, 3065, 3074, 3100, 3116, 3124, 3134, 3166, 3522, 3840
Zero-point energy: 186.9 kcal/mol
Entropy at 298.15 K (vibrations below 60 cm^-1 counted as 60): 530.6 J/(mol K)
Rotational constants (GHz): 0.615, 0.436, 0.311